# Enthalpies of isomers, computed (isolated molecules, 298.15 K)

## C16H32N3OPS (±1.3 kJ/mol)

isomer: enthalpy above the lowest of these (kJ/mol)
- CP(C)[C@@H]1[C@@H]2CNCOC[C@@H]2S[C@@H]1CN(N)C1CCCCC1: 39
- CP(C)[C@@H]1[C@@H]2CNCOC[C@@H]2S[C@H]1CN(N)C1CCCCC1: 27
- CP(C)[C@@H]1[C@@H]2CNCOC[C@H]2S[C@@H]1CN(N)C1CCCCC1: 23
- CP(C)[C@@H]1[C@@H]2CNCOC[C@H]2S[C@H]1CN(N)C1CCCCC1: 0

## C15H17BN2O6 (±1.4 kJ/mol)

- COC(=O)c1cccc(/C=N\O)c1[C@@H](C)c1[nH]c(O)cc1B(O)O: 16
- COC(=O)c1cccc(/C=N/O)c1[C@@H](C)c1[nH]c(O)cc1B(O)O: 0

## C9H12ClFN10O3 (±1.4 kJ/mol)

- CN(c1nnn[nH]1)c1nn([C@@](O)(/C=C\Cl)NC(=O)CNO)nc1F: 14
- CN(c1nnn[nH]1)c1nn([C@@](O)(/C=C/Cl)NC(=O)CNO)nc1F: 0

## C10H11F3O3S (±3 kJ/mol)

- CS(=O)(=O)COCc1ccc(C(F)(F)F)cc1: 85
- CS(=O)(=O)[C@@H](O)Cc1ccc(C(F)(F)F)cc1: 30
- C[C@@H](OS(C)(=O)=O)c1ccc(C(F)(F)F)cc1: 7
- C[C@@H](COC(F)(F)F)OC(=O)Cc1cccs1: 0

## C11H13Cl (±2 kJ/mol)

- ClC[C@@H](c1ccccc1)C1CC1: 85
- CC[C@@H]1C[C@H]1c1ccc(Cl)cc1: 73
- C=CC[C@@H](Cl)c1ccc(C)cc1: 47
- CC/C=C/c1cccc(CCl)c1: 42
- (4-chlorophenyl)cyclopentane (Clc1ccc(C2CCCC2)cc1): 0

## C15H25NO2Si (±3 kJ/mol)

- CC(C)(C)c1cc([Si](C)(C)C)ccc1OC/C=N\O: 163
- C[Si](C)(C)CC(=O)[C@@H]1CC[C@H](CCc2cocn2)C1: 0

## C6H11NO3 (±0.8 kJ/mol)

- O=C(O)[C@@H]1CCC[C@@H](O)N1: 1
- O=C(O)[C@@H]1CCC[C@H](O)N1: 0

## C13H17NOS (±1.1 kJ/mol)

- N[C@@H]1CCCCS[C@H]1C(=O)c1ccccc1: 2
- N[C@@H]1CCCCS[C@@H]1C(=O)c1ccccc1: 0